Proton affinities, calculated (isolated molecules, 298.15 K, machine-learned potential, ±2 kJ/mol)

COC(=O)c1cc(C(N)=O)cc(C(F)(F)F)c1:

ion formed: atom, proton affinity (kJ/mol)
COC(=O)c1cc(C(N)=[OH+])cc(C(F)(F)F)c1: O, 864.0
COC(=[OH+])c1cc(C(N)=O)cc(C(F)(F)F)c1: O, 822.2
C[OH+]C(=O)c1cc(C(N)=O)cc(C(F)(F)F)c1: O, 736.1

COC(=O)c1cc(C)cc(Br)c1:

COC(=[OH+])c1cc(C)cc(Br)c1: O, 839.9
C[OH+]C(=O)c1cc(C)cc(Br)c1: O, 749.7

COC(=O)c1cc(C=O)cc(N(C)C)c1:

COC(=O)c1cc(C=O)cc([NH+](C)C)c1: N, 918.7
COC(=O)c1cc(C=[OH+])cc(N(C)C)c1: O, 861.5
COC(=[OH+])c1cc(C=O)cc(N(C)C)c1: O, 858.4
C[OH+]C(=O)c1cc(C=O)cc(N(C)C)c1: O, 766.7

COC(=O)c1cc(CN)cc(C(N)=O)c1:

COC(=O)c1cc(C[NH3+])cc(C(N)=O)c1: N, 917.9
COC(=O)c1cc(CN)cc(C(N)=[OH+])c1: O, 906.4
COC(=[OH+])c1cc(CN)cc(C(N)=O)c1: O, 859.9
C[OH+]C(=O)c1cc(CN)cc(C(N)=O)c1: O, 774.7

COC(=O)c1cc(F)cc(S)c1:

COC(=[OH+])c1cc(F)cc(S)c1: O, 827.5
COC(=O)c1cc(F)cc([SH2+])c1: S, 768.5
C[OH+]C(=O)c1cc(F)cc(S)c1: O, 736.2

COC(=O)c1cc(N)cc(C(C)=O)c1:

COC(=O)c1cc(N)cc(C(C)=[OH+])c1: O, 867.9
COC(=O)c1cc([NH3+])cc(C(C)=O)c1: N, 866.6
COC(=[OH+])c1cc(N)cc(C(C)=O)c1: O, 856.1
C[OH+]C(=O)c1cc(N)cc(C(C)=O)c1: O, 763.3